Calculated enthalpies of homolysis of CC1CC(F)CC(S)S1 (gas phase, 298.15 K, machine-learned potential, ±2 kJ/mol):

| bond | radicals formed | enthalpy of homolysis (kJ/mol) |
| --- | --- | --- |
| C-F | CC1C[CH]CC(S)S1 + [F] | 479.7 |
| C-H | [CH2]C1CC(F)CC(S)S1 + [H] | 424.6 |
| C-H | CC1CC(F)[CH]C(S)S1 + [H] | 421.1 |
| C-H | CC1[CH]C(F)CC(S)S1 + [H] | 417.0 |
| C-H | CC1C[C](F)CC(S)S1 + [H] | 412.5 |
| C-H | C[C]1CC(F)CC(S)S1 + [H] | 389.2 |
| C-H | CC1CC(F)C[C](S)S1 + [H] | 372.8 |
| S-H | CC1CC(F)CC([S])S1 + [H] | 368.7 |
| C-C | [CH3] + FC1C[CH]SC(S)C1 | 352.5 |
| C-S | CC1CC(F)C[CH]S1 + [SH] | 283.4 |